Bonds broken and formed, computed (gas phase, 298.15 K, bond dissociation enthalpies in kcal/mol, from a machine-learned potential, ±0.5 kcal/mol)

CC(=O)OCC=NCS + bromine, BrBr → SCN=CCBr + CC(=O)OBr: ΔH 20.7 kcal/mol
  broken: C-O in CC(=O)OCC=NCS 75.4, Br-Br in bromine, BrBr 46.0
  formed: C-Br in SCN=CCBr 58.2, O-Br in CC(=O)OBr 42.5